Calculated positions (Å), a relaxed molecule. Atoms in no particular order

atom  x (Å)   y (Å)   z (Å)
O1    -1.277  -2.223  -0.769
C2    -0.213  -0.391  0.256
H3    1.382   1.324   -1.387
H4    0.565   -2.290  -1.698
H5    -0.990  1.464   3.089
H6    -1.520  1.309   0.673
C7    -1.233  -1.512  0.388
C8    -0.275  0.963   2.455
C9    -0.592  0.853   0.997
H10   -0.800  -1.750  -2.703
H11   0.228   0.125   2.914
F12   2.296   -0.455  -1.208
C13   -0.069  -0.260  -1.257
H14   0.302   2.849   1.425
O15   -1.920  -1.781  1.327
C16   0.494   1.789   1.462
C17   -0.343  -1.687  -1.718
H18   -0.860  0.398   -1.631
C19   1.249   0.298   -1.727
H20   1.517   1.502   1.260
H21   1.332   0.263   -2.814
H22   0.724   -0.786  0.664

Bonds of each atom but hydrogen, with their lengths:
O1: C7 1.359, C17 1.435
C2: C7 1.521, C9 1.497, C13 1.525, H22 1.096
C7: O1 1.359, C2 1.521, O15 1.194
C8: H5 1.079, C9 1.496, H11 1.080, C16 1.503
C9: C2 1.497, H6 1.084, C8 1.496, C16 1.507
F12: C19 1.390
C13: C2 1.525, C17 1.524, H18 1.095, C19 1.506
O15: C7 1.194
C16: C8 1.503, C9 1.507, H14 1.078, H20 1.082
C17: O1 1.435, H4 1.090, H10 1.088, C13 1.524
C19: H3 1.089, F12 1.390, C13 1.506, H21 1.091

Double bond: C7=O15

C13 [C@H]: H18, C19, C2 anticlockwise seen from C17

SMILES: O=C1OC[C@H](CF)[C@H]1C1CC1

Atoms in the order of the SMILES: O15, C7, O1, C17, C13, C19, F12, C2, C9, C8, C16